**Geometry, calculated (gas phase, Å, at the energy minimum)**

CC(=O)Nc1ccccc1NC(=O)C1(C(N)N)CCCCCC1, C17H26N4O2

49
CC(=O)Nc1ccccc1NC(=O)C1(C(N)N)CCCCCC1
C 2.1586 2.6491 2.6797
C 0.6752 2.9330 2.6461
O 0.2167 4.0182 2.9516
N -0.0774 1.8608 2.2579
C -1.4777 1.7961 2.2341
C -2.2597 2.5075 3.1474
C -3.6433 2.4384 3.1021
C -4.2747 1.6465 2.1490
C -3.5066 0.9259 1.2488
C -2.1135 0.9928 1.2772
N -1.4215 0.3032 0.2487
C -0.3495 -0.5179 0.3680
O 0.2511 -0.7016 1.4223
C 0.1245 -1.1600 -0.9466
C -1.0557 -1.7524 -1.7610
N -1.8057 -2.6653 -0.9325
N -1.9244 -0.6995 -2.3307
C 0.8305 -0.0350 -1.7306
C 1.6896 -0.4914 -2.9154
C 3.1473 -0.7284 -2.5282
C 3.3888 -1.9258 -1.6164
C 2.5390 -1.9744 -0.3468
C 1.0717 -2.3249 -0.6024
H 2.4363 2.3695 3.6954
H 2.6928 3.5568 2.4175
H 2.4425 1.8385 2.0111
H 0.3866 0.9808 2.0595
H -1.7632 3.1340 3.8704
H -4.2271 3.0046 3.8133
H -5.3526 1.5856 2.1092
H -3.9794 0.3037 0.5000
H -1.8799 0.2671 -0.6610
H -0.6095 -2.3508 -2.5597
H -2.4625 -3.2092 -1.4741
H -2.3182 -2.1734 -0.2113
H -2.7558 -1.1362 -2.7085
H -1.4654 -0.2306 -3.1026
H 0.0821 0.6894 -2.0526
H 1.4704 0.5131 -1.0349
H 1.2743 -1.3932 -3.3754
H 1.6615 0.2833 -3.6837
H 3.5148 0.1775 -2.0368
H 3.7452 -0.8521 -3.4336
H 4.4455 -1.9364 -1.3408
H 3.2105 -2.8465 -2.1809
H 2.6199 -1.0418 0.2141
H 2.9522 -2.7476 0.3026
H 1.0353 -3.0458 -1.4239
H 0.6607 -2.8347 0.2644

Rotational constants (GHz): 0.380, 0.182, 0.139

CC(=O)O[C@@H]1C[C@@H]1/C=C/CC(=O)O, C9H12O4

25
CC(=O)O[C@@H]1C[C@@H]1/C=C/CC(=O)O
C 2.2358 -0.1691 1.7128
C 1.0212 0.7031 1.7450
O 0.9964 1.8977 1.6107
O -0.0941 -0.0412 1.9484
C -1.2966 0.6843 1.9482
C -2.4640 -0.0687 1.4223
C -1.8925 1.0749 0.6174
C -1.1272 0.8838 -0.6319
C -0.8046 -0.2792 -1.1972
C -0.0042 -0.3719 -2.4553
C 1.2614 -1.1720 -2.2950
O 1.6430 -1.7075 -1.2871
O 1.9496 -1.2338 -3.4527
H 2.2848 -0.7657 2.6212
H 3.1207 0.4503 1.6205
H 2.1587 -0.8497 0.8667
H -1.3971 1.3684 2.7773
H -3.4254 0.0725 1.8907
H -2.2570 -1.0713 1.0801
H -2.4535 1.9981 0.6569
H -0.7763 1.8000 -1.0953
H -1.1179 -1.2151 -0.7519
H 0.2724 0.6174 -2.8218
H -0.5732 -0.8471 -3.2584
H 2.7397 -1.7583 -3.2716

Rotational constants (GHz): 1.150, 0.530, 0.421

CC(=O)O[C@@H]1C[C@@H]1/C=C\CC(=O)O, C9H12O4

25
CC(=O)O[C@@H]1C[C@@H]1/C=C\CC(=O)O
C -1.4714 0.9841 2.1717
C -0.2577 0.2523 1.6958
O -0.1700 -0.9427 1.5708
O 0.7527 1.0985 1.3881
C 1.8585 0.4720 0.7797
C 2.7297 1.3603 -0.0277
C 1.8328 0.3592 -0.7229
C 0.6427 0.8627 -1.4568
C -0.4145 0.1248 -1.8027
C -0.5844 -1.3280 -1.4992
C -1.8691 -1.5977 -0.7606
O -2.6893 -0.7750 -0.4436
O -2.0149 -2.9088 -0.4977
H -2.1585 1.0478 1.3281
H -1.2243 1.9825 2.5169
H -1.9522 0.4078 2.9559
H 2.2776 -0.3373 1.3566
H 2.4242 2.3945 -0.0956
H 3.7941 1.1872 -0.0056
H 2.3076 -0.5273 -1.1207
H 0.6358 1.9155 -1.7124
H -1.2313 0.6035 -2.3272
H 0.2249 -1.7151 -0.8822
H -0.6084 -1.9265 -2.4135
H -2.8346 -2.9942 0.0047

Rotational constants (GHz): 1.166, 0.645, 0.510

CC(=O)O[C@@H]1C[C@H]1/C=C\CC(=O)O, C9H12O4

25
CC(=O)O[C@@H]1C[C@H]1/C=C\CC(=O)O
C -3.4572 -1.2117 -0.1411
C -2.1151 -0.5454 -0.1860
O -1.8204 0.4692 0.3926
O -1.2613 -1.2401 -0.9604
C 0.0478 -0.7089 -1.0763
C 1.0064 -1.6476 -1.7123
C 1.1235 -1.3283 -0.2349
C 2.3050 -0.5421 0.2114
C 2.2923 0.5918 0.9143
C 1.0737 1.2778 1.4436
C 0.6116 2.4275 0.5851
O 0.8009 2.5497 -0.5973
O -0.0901 3.3245 1.3035
H -4.1803 -0.5355 0.3001
H -3.7651 -1.5081 -1.1401
H -3.3836 -2.1124 0.4663
H 0.0861 0.3486 -1.2899
H 0.6235 -2.6190 -1.9851
H 1.7501 -1.2271 -2.3727
H 0.7878 -2.1208 0.4233
H 3.2686 -0.9401 -0.0883
H 3.2429 1.0640 1.1308
H 0.2209 0.6007 1.4888
H 1.2452 1.6532 2.4512
H -0.4132 3.9804 0.6734

Rotational constants (GHz): 0.966, 0.657, 0.453